Calculated bonds broken and formed (isolated molecules, 298.15 K, bond dissociation enthalpies in kcal/mol, machine-learned potential, ±0.5 kcal/mol)

FCC1CN1 + ClCl -> Cl + FC(Cl)C1CN1; broken H-C in FCC1CN1 97.5, Cl-Cl in ClCl 57.8; formed H-Cl in Cl 103.0, C-Cl in FC(Cl)C1CN1 82.6; ΔH 155.3 - 185.6 = -30.3 kcal/mol

COC(=O)c1ncco1 + Br -> COC(=O)c1nc(Br)co1 + [H][H]; broken C-H in COC(=O)c1ncco1 119.2, Br-H in Br 87.2; formed C-Br in COC(=O)c1nc(Br)co1 85.0, H-H in [H][H] 104.1; ΔH 206.4 - 189.1 = 17.3 kcal/mol